**Conformers of CC/C=C/C=N/[S@](C)=O, calculated (gas phase, atoms numbered as in the SMILES, hydrogens last, from a machine-learned potential, ±0.1 kcal/mol)**

| conformer | shape | relative energy (kcal/mol) |
| --- | --- | --- |
| 1 | C1-C2-C3-C4 0°; C3-C4-C5-N6 179°; C5-N6-S7-C8 121° | 0.00 |
| 2 | C1-C2-C3-C4 -119°; C3-C4-C5-N6 179°; C5-N6-S7-C8 121° | 0.06 |
| 3 | C1-C2-C3-C4 120°; C3-C4-C5-N6 179°; C5-N6-S7-C8 121° | 0.07 |
| 4 | C1-C2-C3-C4 -1°; C3-C4-C5-N6 -4°; C5-N6-S7-C8 122° | 2.74 |